Computed bond lengths and angles (gas phase, atoms numbered as in the SMILES, hydrogens last):

O=C/C=C\c1cccc(CCl)c1:

| bond | length (Å) |
| --- | --- |
| O1=C2 | 1.214 |
| C2-C3 | 1.470 |
| C3=C4 | 1.344 |
| C4-C5 | 1.470 |
| C5:C6 | 1.400 |
| C6:C7 | 1.387 |
| C7:C8 | 1.391 |
| C8:C9 | 1.391 |
| C9-C10 | 1.494 |
| C10-Cl11 | 1.796 |
| C9:C12 | 1.393 |
| C12:C5 | 1.395 |

| angle | value (degrees) |
| --- | --- |
| O1-C2-C3 | 122.3 |
| C2-C3-C4 | 125.3 |
| C3-C4-C5 | 127.1 |
| C4-C5-C6 | 119.2 |
| C4-C5-C12 | 122.1 |
| C6-C5-C12 | 118.7 |
| C5-C6-C7 | 120.6 |
| C6-C7-C8 | 120.1 |
| C7-C8-C9 | 120.1 |
| C8-C9-C10 | 120.7 |
| C8-C9-C12 | 119.5 |
| C10-C9-C12 | 119.9 |
| C9-C10-Cl11 | 110.9 |
| C9-C12-C5 | 121.0 |

CN(C)[C@H]1C[C@H](C(=O)O)C[C@H](Cl)[C@]1(N(C)CO)S(C)(=O)=O:

| bond | length (Å) |
| --- | --- |
| C1-N2 | 1.454 |
| N2-C3 | 1.457 |
| N2-C4 | 1.469 |
| C4-C5 | 1.534 |
| C5-C6 | 1.528 |
| C6-C7 | 1.509 |
| C7=O8 | 1.201 |
| C7-O9 | 1.352 |
| C6-C10 | 1.515 |
| C10-C11 | 1.522 |
| C11-Cl12 | 1.804 |
| C11-C13 | 1.546 |
| C13-N14 | 1.426 |
| N14-C15 | 1.451 |
| N14-C16 | 1.444 |
| C16-O17 | 1.407 |
| C13-S18 | 1.918 |
| S18-C19 | 1.772 |
| S18=O20 | 1.443 |
| S18=O21 | 1.438 |
| C13-C4 | 1.582 |

| angle | value (degrees) |
| --- | --- |
| C1-N2-C3 | 109.9 |
| C1-N2-C4 | 118.0 |
| C3-N2-C4 | 111.0 |
| N2-C4-C5 | 116.0 |
| N2-C4-C13 | 113.2 |
| C5-C4-C13 | 112.9 |
| C4-C5-C6 | 114.3 |
| C5-C6-C7 | 110.7 |
| C5-C6-C10 | 109.5 |
| C7-C6-C10 | 110.4 |
| C6-C7-O8 | 126.1 |
| C6-C7-O9 | 111.3 |
| O8-C7-O9 | 122.6 |
| C6-C10-C11 | 111.5 |

CN(C)[C@H]1C[C@H](C(=O)O)C[C@H](Cl)[C@@]1(N(C)CO)S(C)(=O)=O:

| bond | length (Å) |
| --- | --- |
| C1-N2 | 1.462 |
| N2-C3 | 1.459 |
| N2-C4 | 1.475 |
| C4-C5 | 1.536 |
| C5-C6 | 1.520 |
| C6-C7 | 1.513 |
| C7=O8 | 1.204 |
| C7-O9 | 1.348 |
| C6-C10 | 1.528 |
| C10-C11 | 1.518 |
| C11-Cl12 | 1.808 |
| C11-C13 | 1.553 |
| C13-N14 | 1.443 |
| N14-C15 | 1.456 |
| N14-C16 | 1.446 |
| C16-O17 | 1.415 |
| C13-S18 | 1.878 |
| S18-C19 | 1.771 |
| S18=O20 | 1.440 |
| S18=O21 | 1.441 |
| C13-C4 | 1.563 |

| angle | value (degrees) |
| --- | --- |
| C1-N2-C3 | 108.0 |
| C1-N2-C4 | 116.6 |
| C3-N2-C4 | 110.2 |
| N2-C4-C5 | 111.6 |
| N2-C4-C13 | 115.1 |
| C5-C4-C13 | 113.9 |
| C4-C5-C6 | 115.0 |
| C5-C6-C7 | 111.9 |
| C5-C6-C10 | 110.6 |
| C7-C6-C10 | 114.3 |
| C6-C7-O8 | 125.6 |
| C6-C7-O9 | 111.6 |
| O8-C7-O9 | 122.6 |
| C6-C10-C11 | 113.0 |

CN(C)[C@H]1C[C@H](C(=O)O)C[C@@H](Cl)[C@@]1(N(C)CO)S(C)(=O)=O:

| bond | length (Å) |
| --- | --- |
| C1-N2 | 1.464 |
| N2-C3 | 1.465 |
| N2-C4 | 1.472 |
| C4-C5 | 1.532 |
| C5-C6 | 1.532 |
| C6-C7 | 1.511 |
| C7=O8 | 1.205 |
| C7-O9 | 1.348 |
| C6-C10 | 1.523 |
| C10-C11 | 1.524 |
| C11-Cl12 | 1.793 |
| C11-C13 | 1.559 |
| C13-N14 | 1.458 |
| N14-C15 | 1.463 |
| N14-C16 | 1.457 |
| C16-O17 | 1.405 |
| C13-S18 | 1.859 |
| S18-C19 | 1.769 |
| S18=O20 | 1.438 |
| S18=O21 | 1.437 |
| C13-C4 | 1.588 |

| angle | value (degrees) |
| --- | --- |
| C1-N2-C3 | 108.5 |
| C1-N2-C4 | 109.3 |
| C3-N2-C4 | 116.4 |
| N2-C4-C5 | 113.2 |
| N2-C4-C13 | 117.6 |
| C5-C4-C13 | 113.1 |
| C4-C5-C6 | 111.1 |
| C5-C6-C7 | 109.6 |
| C5-C6-C10 | 111.2 |
| C7-C6-C10 | 111.7 |
| C6-C7-O8 | 126.2 |
| C6-C7-O9 | 111.6 |
| O8-C7-O9 | 122.2 |
| C6-C10-C11 | 112.3 |

CN(C)[C@H]1C[C@@H](C(=O)O)C[C@H](Cl)[C@]1(N(C)CO)S(C)(=O)=O:

| bond | length (Å) |
| --- | --- |
| C1-N2 | 1.462 |
| N2-C3 | 1.460 |
| N2-C4 | 1.478 |
| C4-C5 | 1.532 |
| C5-C6 | 1.535 |
| C6-C7 | 1.507 |
| C7=O8 | 1.203 |
| C7-O9 | 1.350 |
| C6-C10 | 1.519 |
| C10-C11 | 1.520 |
| C11-Cl12 | 1.796 |
| C11-C13 | 1.557 |
| C13-N14 | 1.442 |
| N14-C15 | 1.460 |
| N14-C16 | 1.447 |
| C16-O17 | 1.412 |
| C13-S18 | 1.873 |
| S18-C19 | 1.767 |
| S18=O20 | 1.449 |
| S18=O21 | 1.436 |
| C13-C4 | 1.560 |

| angle | value (degrees) |
| --- | --- |
| C1-N2-C3 | 107.9 |
| C1-N2-C4 | 110.9 |
| C3-N2-C4 | 116.4 |
| N2-C4-C5 | 114.8 |
| N2-C4-C13 | 115.6 |
| C5-C4-C13 | 108.7 |
| C4-C5-C6 | 111.3 |
| C5-C6-C7 | 109.1 |
| C5-C6-C10 | 111.6 |
| C7-C6-C10 | 110.7 |
| C6-C7-O8 | 125.9 |
| C6-C7-O9 | 111.5 |
| O8-C7-O9 | 122.5 |
| C6-C10-C11 | 111.2 |

CN(CNO)c1ccc(C(=O)OCC=O)c(OC(F)(F)F)c1NN:

| bond | length (Å) |
| --- | --- |
| C1-N2 | 1.457 |
| N2-C3 | 1.459 |
| C3-N4 | 1.446 |
| N4-O5 | 1.430 |
| N2-C6 | 1.428 |
| C6:C7 | 1.390 |
| C7:C8 | 1.386 |
| C8:C9 | 1.393 |
| C9-C10 | 1.488 |
| C10=O11 | 1.206 |
| C10-O12 | 1.341 |
| O12-C13 | 1.427 |
| C13-C14 | 1.513 |
| C14=O15 | 1.202 |
| C9:C16 | 1.394 |
| C16-O17 | 1.393 |
| O17-C18 | 1.355 |
| C18-F19 | 1.322 |
| C18-F20 | 1.326 |
| C18-F21 | 1.334 |
| C16:C22 | 1.395 |
| C22-N23 | 1.400 |
| N23-N24 | 1.434 |
| C22:C6 | 1.406 |

| angle | value (degrees) |
| --- | --- |
| C1-N2-C3 | 110.6 |
| C1-N2-C6 | 114.2 |
| C3-N2-C6 | 112.9 |
| N2-C3-N4 | 111.8 |
| C3-N4-O5 | 108.4 |
| N2-C6-C7 | 122.9 |
| N2-C6-C22 | 117.1 |
| C7-C6-C22 | 119.9 |
| C6-C7-C8 | 120.5 |
| C7-C8-C9 | 120.5 |
| C8-C9-C10 | 116.4 |
| C8-C9-C16 | 119.0 |
| C10-C9-C16 | 124.6 |
| C9-C10-O11 | 123.8 |